Computed deprotonation enthalpies (isolated molecules, 298.15 K, machine-learned potential, ±0.02 eV):

C#CCc1ccc(CC=C)s1

ion formed: atom, deprotonation enthalpy (eV)
[C-]#CCc1ccc(CC=C)s1: C, 16.256

COCOC(=O)c1cccc(N)c1

COCOC(=O)c1cccc([NH-])c1: N, 15.621

C#CCC(CCC#N)OC(C)=O

C#CCC(CCC#N)OC([CH2-])=O: C, 15.530
C#CCC(C[CH-]C#N)OC(C)=O: C, 15.820
[C-]#CCC(CCC#N)OC(C)=O: C, 15.910

CC#CC=CCC=O

CC#CC=C[CH-]C=O: C, 14.937